**Conformers (calculated, gas phase, atoms numbered as in the SMILES, hydrogens last, ±0.004 eV)**

CC(C)(C)n1cnnc1CCCc1ccccc1:

| conformer | shape | ΔE (eV) |
| --- | --- | --- |
| 1 | C1-C2-N5-C6 129°; N8-C9-C10-C11 20°; C9-C10-C11-C12 56°; C10-C11-C12-C13 43°; C11-C12-C13-C14 -113° | 0.000 |
| 2 | C1-C2-N5-C6 -9°; N8-C9-C10-C11 78°; C9-C10-C11-C12 174°; C10-C11-C12-C13 -68°; C11-C12-C13-C14 98° | 0.038 |
| 3 | C1-C2-N5-C6 130°; N8-C9-C10-C11 22°; C9-C10-C11-C12 179°; C10-C11-C12-C13 -61°; C11-C12-C13-C14 104° | 0.073 |
| 4 | C1-C2-N5-C6 108°; N8-C9-C10-C11 -22°; C9-C10-C11-C12 -68°; C10-C11-C12-C13 175°; C11-C12-C13-C14 -79° | 0.086 |

CS(=O)(=O)CS(=O)(=O)NCO:

| conformer | shape | ΔE (eV) |
| --- | --- | --- |
| 1 | C1-S2-C5-S6 71°; S2-C5-S6-O7 -40°; C5-S6-N9-C10 -87°; S6-N9-C10-O11 111°; N9-C10-O11-H20 -77°; hydrogen bond O11-H···O4 1.90 Å | 0.000 |
| 2 | C1-S2-C5-S6 -76°; S2-C5-S6-O7 -179°; C5-S6-N9-C10 -79°; S6-N9-C10-O11 71°; N9-C10-O11-H20 180°; hydrogen bond N9-H···O3 2.14 Å | 0.045 |
| 3 | C1-S2-C5-S6 67°; S2-C5-S6-O7 175°; C5-S6-N9-C10 59°; S6-N9-C10-O11 -114°; N9-C10-O11-H20 44°; hydrogen bond O11-H···O3 1.97 Å | 0.099 |
| 4 | C1-S2-C5-S6 -40°; S2-C5-S6-O7 80°; C5-S6-N9-C10 100°; S6-N9-C10-O11 72°; N9-C10-O11-H20 -69°; hydrogen bond O11-H···O8 2.26 Å | 0.212 |
| 5 | C1-S2-C5-S6 -148°; S2-C5-S6-O7 -51°; C5-S6-N9-C10 75°; S6-N9-C10-O11 -72°; N9-C10-O11-H20 175°; hydrogen bond N9-H···O3 2.12 Å | 0.218 |

C=C[C@@H](OC(=O)Cc1ccc(F)cc1)SC:

| conformer | shape | ΔE (eV) |
| --- | --- | --- |
| 1 | C1-C2-C3-O4 124°; C2-C3-O4-C5 -134°; C3-O4-C5-O6 6°; O4-C5-C7-C8 82°; C5-C7-C8-C9 -88° | 0.000 |
| 2 | C1-C2-C3-O4 3°; C2-C3-O4-C5 -124°; C3-O4-C5-O6 -4°; O4-C5-C7-C8 -65°; C5-C7-C8-C9 102° | 0.014 |
| 3 | C1-C2-C3-O4 116°; C2-C3-O4-C5 -107°; C3-O4-C5-O6 6°; O4-C5-C7-C8 76°; C5-C7-C8-C9 73° | 0.015 |
| 4 | C1-C2-C3-O4 -3°; C2-C3-O4-C5 -148°; C3-O4-C5-O6 3°; O4-C5-C7-C8 141°; C5-C7-C8-C9 72° | 0.044 |
| 5 | C1-C2-C3-O4 114°; C2-C3-O4-C5 -90°; C3-O4-C5-O6 -6°; O4-C5-C7-C8 -88°; C5-C7-C8-C9 98° | 0.058 |

CCC(=O)N(c1nnn[nH]1)[C@@H](OC(=O)OC)[C@@]12CCCC[C@@H]1CC2:

| conformer | shape | ΔE (eV) |
| --- | --- | --- |
| 1 | C1-C2-C3-O4 -10°; C2-C3-N5-C6 4°; C3-N5-C6-N7 55°; C3-N5-C11-O12 118°; N5-C11-O12-C13 -133°; C11 on C17 axial; C24 on C17 axial; C23 on C22 axial | 0.000 |
| 2 | C1-C2-C3-O4 -75°; C2-C3-N5-C6 -13°; C3-N5-C6-N7 -48°; C3-N5-C11-O12 -66°; N5-C11-O12-C13 -77°; C11 on C17 axial; C24 on C17 axial; C23 on C22 axial; hydrogen bond N10-H···O14 1.93 Å | 0.039 |
| 3 | C1-C2-C3-O4 10°; C2-C3-N5-C6 -11°; C3-N5-C6-N7 -49°; C3-N5-C11-O12 -65°; N5-C11-O12-C13 -77°; hydrogen bond N10-H···O14 1.91 Å | 0.135 |
| 4 | C1-C2-C3-O4 -2°; C2-C3-N5-C6 -175°; C3-N5-C6-N7 173°; C3-N5-C11-O12 119°; N5-C11-O12-C13 -77°; hydrogen bond N10-H···O4 1.97 Å | 0.165 |
| 5 | C1-C2-C3-O4 1°; C2-C3-N5-C6 172°; C3-N5-C6-N7 -166°; C3-N5-C11-O12 133°; N5-C11-O12-C13 -73°; hydrogen bond N10-H···O4 1.95 Å | 0.274 |